Computed electron affinities of radicals (gas phase, 298.15 K, ±0.6 kcal/mol):

radical	anion	electron affinity (kcal/mol)
CCc1cccc2c1[N]C(C(F)(F)F)=C2	CCc1cccc2cc(C(F)(F)F)[n-]c12	69.8
N=C(C[S])C(F)F	N=C(C[S-])C(F)F	63.0
N[CH]S(=O)(=O)NCc1ccccc1	N[CH-]S(=O)(=O)NCc1ccccc1	37.4
NCS(=O)(=O)[N]Cc1ccccc1	NCS(=O)(=O)[N-]Cc1ccccc1	72.9
[NH]C(=O)c1ccc(F)nn1	[NH-]C(=O)c1ccc(F)nn1	77.3
[CH2]C(=O)OC=NCc1ccc(OC)cc1	[CH2-]C(=O)OC=NCc1ccc(OC)cc1	59.0
CC(C)COC(=O)[C](O)C(C)C	CC(C)COC(=O)[C-](O)C(C)C	28.5
CC(C)COC(=O)C([O])C(C)C	CC(C)COC(=O)C([O-])C(C)C	55.4
[CH2]C(=O)NC1CCCC(C2CC2)O1	[CH2-]C(=O)NC1CCCC(C2CC2)O1	37.8
CC(=O)[N]C1CCCC(C2CC2)O1	CC(=O)[N-]C1CCCC(C2CC2)O1	67.7
C=CC1C[CH]C(=O)C(NC(C)=O)C1	C=CC1C[CH-]C(=O)C(NC(C)=O)C1	51.0
C=CC1CCC(=O)[C](NC(C)=O)C1	C=CC1CCC(=O)[C-](NC(C)=O)C1	40.5
C=CC1CCC(=O)C([N]C(C)=O)C1	C=CC1CCC(=O)C([N-]C(C)=O)C1	65.8
[CH2]C(=O)NC1CC(C=C)CCC1=O	C=CC1CCC(=O)C(NC([CH2-])=O)C1	38.3
[NH]C(=S)NCc1ccccc1	[NH-]C(=S)NCc1ccccc1	67.4
NC(=S)[N]Cc1ccccc1	NC(=S)[N-]Cc1ccccc1	69.5